# Conformers of CC(=O)[C@H]1CCc2cnncc2[C@H]1F, calculated (gas phase, atoms numbered as in the SMILES, hydrogens last, ±0.4 kJ/mol)

conformer	shape	relative energy (kJ/mol)
1	C1-C2-C4-C5 -172°	0.0
2	C1-C2-C4-C5 -25°	2.9
3	C1-C2-C4-C5 -173°	5.6
4	C1-C2-C4-C5 157°	7.5